**Bond dissociation enthalpies (computed, isolated molecules, 298.15 K, some bonds left out, ±0.5 kcal/mol)**

CS(=O)(=O)CON=O

bond	radicals formed	bond dissociation enthalpy (kcal/mol)
C-H	[CH2]S(=O)(=O)CON=O + hydrogen atom ([H])	104.9
C-S	methyl radical ([CH3]) + O=NOC[S](=O)=O	72.4
C-S	C[S](=O)=O + [CH2]ON=O	66.0
C-O	[CH2]S(C)(=O)=O + [O]N=O	58.8
N-O	CS(=O)(=O)C[O] + [N]=O	41.9

C=CCC=Cc1cccc(C#N)c1

bond	radicals formed	bond dissociation enthalpy (kcal/mol)
C-C	C=CCC=Cc1c[c]ccc1 + [C]#N	133.7
C-C	[CH]=CCC=C + N#Cc1c[c]ccc1	117.5
C-H	C=CCC=Cc1cc[c]c(C#N)c1 + hydrogen atom ([H])	114.9
C-H	C=CCC=Cc1[c]c(C#N)ccc1 + hydrogen atom ([H])	113.8
C-H	C=CCC=Cc1c[c]cc(C#N)c1 + hydrogen atom ([H])	113.2
C-H	C=CCC=Cc1[c]ccc(C#N)c1 + hydrogen atom ([H])	112.4
C-H	[CH]=CCC=Cc1cccc(C#N)c1 + hydrogen atom ([H])	111.7
C-H	C=CC[C]=Cc1cccc(C#N)c1 + hydrogen atom ([H])	108.4
C-H	C=[C]CC=Cc1cccc(C#N)c1 + hydrogen atom ([H])	108.2
C-H	C=CCC=[C]c1cccc(C#N)c1 + hydrogen atom ([H])	104.5
C-C	allyl radical ([CH2]C=C) + [CH]=Cc1cccc(C#N)c1	86.5
C-C	vinyl radical ([CH]=C) + [CH2]C=Cc1cccc(C#N)c1	81.5
C-H	C=C[CH]C=Cc1cccc(C#N)c1 + hydrogen atom ([H])	74.5